**Tautomeric equilibria, calculated (gas phase, 298.15 K, ±0.4 to 1 kcal/mol)**

| tautomer A | tautomer B | ΔH (A to B) (kcal/mol) | ΔG (A to B) (kcal/mol) |
| --- | --- | --- | --- |
| COc1noc(C)n1 | C=C1N=C(OC)NO1 | 28.3 | 28.9 |
| COc1noc(NN)c1C(C#CSC)=C(N)c1cccc(F)c1 | COc1noc(NN)c1C(C#CSC)C(=N)c1cccc(F)c1 | 8.0 | 8.2 |
| COc1noc(NN)c1C(C#CSC)=C(N)c1cccc(F)c1 | COc1[nH]oc(=NN)c1C(C#CSC)=C(N)c1cccc(F)c1 | 16.4 | 16.7 |
| COc1noc(NN)c1C(C#CSC)=C(N)c1cccc(F)c1 | COC1=NOC(=NN)C1C(C#CSC)=C(N)c1cccc(F)c1 | 6.1 | 6.5 |
| COc1noc(NN)c1C(C#CSC)=C(N)c1cccc(F)c1 | COc1[nH]oc(=NN)c1C(C#CSC)C(=N)c1cccc(F)c1 | 26.1 | 26.4 |
| COc1nsnc1NN | COC1=C(N=N)NSN1 | 45.8 | 46.0 |
| COc1nsnc1NN | COc1ns[nH]c1=NN | 16.0 | 16.2 |
| COc1oc(O)nc1N | COc1oc(=O)[nH]c1N | -8.6 | -8.9 |
| COc1oncc1NC(=O)Nc1ccc(C(N)=O)c(NN)c1 | COc1oncc1N=C(O)NC1=CC=C(C(=N)O)C(=NN)C1 | 40.0 | 40.6 |
| COc1oncc1NC(=O)Nc1ccc(C(N)=O)c(NN)c1 | COc1oncc1N=C(O)N=C1C=CC(C(N)=O)C(NN)=C1 | 32.0 | 33.0 |
| COc1oncc1NC(=O)Nc1ccc(C(N)=O)c(NN)c1 | COc1oncc1NC(=O)NC1=CC(=NN)C(C(N)=O)C=C1 | 22.8 | 22.0 |
| COc1oncc1NC(=O)Nc1ccc(C(N)=O)c(NN)c1 | COc1oncc1N=C(O)NC1=CCC(C(=N)O)C(N=N)=C1 | 54.4 | 55.0 |
| CP(C)C(=NO)c1[nH]c(C(=O)Oc2ccccc2)nc1Cl | CP(C)C(=NO)c1nc(C(=O)Oc2ccccc2)[nH]c1Cl | 4.3 | 3.7 |
| CP(C)C(=NO)c1[nH]c(C(=O)Oc2ccccc2)nc1Cl | CP(C)C(N=O)c1[nH]c(C(=O)Oc2ccccc2)nc1Cl | 16.4 | 15.7 |
| CP(C)C(=NO)c1[nH]c(C(=O)Oc2ccccc2)nc1Cl | CP(C)C(=NO)C1=NC(=C(O)Oc2ccccc2)N=C1Cl | 24.9 | 24.3 |
| CP(C)C(=NO)c1[nH]c(C(=O)Oc2ccccc2)nc1Cl | CP(C)C(N=O)c1nc(C(=O)Oc2ccccc2)[nH]c1Cl | 18.1 | 17.1 |
| CP(C)C(C(=O)O)C(=O)n1cnc(Br)n1 | CP(C)C(C(=O)n1cnc(Br)n1)=C(O)O | 10.3 | 11.2 |
| CP(C)C(C(=O)O)C(=O)n1cnc(Br)n1 | CP(C)C(C(=O)O)=C(O)n1cnc(Br)n1 | 12.4 | 12.6 |
| CP(C)C(N)C(=O)Nc1ncnc(C#N)n1 | CP(C)C(N)=C(O)Nc1ncnc(C#N)n1 | 10.3 | 9.8 |
| CP(C)C(N)C(=O)Nc1ncnc(C#N)n1 | CP(C)C(N)C(=O)N=c1nc(C#N)nc[nH]1 | 12.0 | 12.1 |
| CP(C)C(N)C(=O)Nc1ncnc(C#N)n1 | CP(C)C(=N)C(O)N=c1nc(C#N)nc[nH]1 | 27.5 | 27.5 |
| CP(C)C(N)C(=O)Nc1ncnc(C#N)n1 | CP(C)C(N)C(=O)N=c1nc[nH]c(C#N)n1 | 25.9 | 24.7 |
| CP(C)C(OC(=O)c1nn[nH]n1)C(CO)NO | CP(C)C(OC(O)=C1N=NN=N1)C(CO)NO | 28.4 | 27.9 |
| CP(C)C(OC(=O)c1nn[nH]n1)C(CO)NO | CP(C)C(OC(=O)c1nnn[nH]1)C(CO)NO | -0.7 | -1.2 |
| CP(C)C(Oc1c(O)c(NN)nn1C#N)P(C)C | CP(C)C(Oc1c(O)c(=NN)[nH]n1C#N)P(C)C | 11.4 | 11.3 |
| CP(C)C1(CN2CC(NN)C2(CCO)C(O)=NO)CCCC1 | CP(C)C1(CN2CC(NN)C2(CCO)C(=O)NO)CCCC1 | -1.7 | -1.9 |
| CP(C)C1(CN2CC(NN)C2(CCO)C(O)=NO)CCCC1 | CP(C)C1(CN2CC(NN)C2(CCO)C(O)N=O)CCCC1 | 22.9 | 23.1 |